Geometry (calculated, gas phase, Å, at the energy minimum):

40
C13H17N5O3S2
H -4.7019 -1.0266 1.5535
N -3.2940 -2.5268 1.6078
H 2.0282 0.8716 2.9179
C -0.7472 2.7630 -0.9921
C -1.6325 -0.5962 0.5932
H 3.1193 0.6883 1.5228
N 0.2014 3.1577 -0.1929
O 1.4816 -0.6004 1.6699
C -0.7478 0.5249 0.1057
H 0.4256 5.8300 -2.0000
C -1.1247 -1.8739 0.8206
C -3.6699 -1.2756 1.3457
H 0.6942 -2.8885 1.3150
H 3.5437 -3.5612 0.0584
C -1.9094 0.8623 -2.1534
C -2.0187 -2.8032 1.3415
H -2.4379 1.7378 -0.2857
C 1.1958 -1.0415 0.3729
N -2.9107 -0.2993 0.8595
O 3.6263 -0.4516 -0.4660
C 0.2965 -2.2606 0.5188
H 4.0663 -2.3783 1.1417
C 0.1486 4.8765 -1.5811
C 0.5369 -0.0035 -0.5305
H -2.4322 -0.0785 -1.9865
S -1.0773 3.8887 -2.2634
H 1.5408 1.4731 1.3228
H 0.3291 -2.8337 -0.4096
H -0.4780 1.0980 0.9962
H -1.0413 0.6738 -2.7835
H -2.5845 1.5189 -2.7017
H 1.2202 0.8202 -0.7323
S 2.7353 -1.5705 -0.4575
C -1.5171 1.4852 -0.8154
H 0.3221 -0.4957 -1.4804
H -1.6888 -3.8138 1.5559
N 3.3126 -2.7181 0.5632
C 2.0826 0.6885 1.8493
O 2.3853 -2.2413 -1.6729
N 0.7213 4.3804 -0.5277
SMILES: CO[C@@]1(S(N)(=O)=O)Cc2cncnc2[C@H]([C@H](C)c2nncs2)C1